# Conformers of O=CC1(C=O)C[C@H]2SCCCC[C@H]2O[C@H]1/C=N\c1nnno1, calculated (gas phase, atoms numbered as in the SMILES, hydrogens last, ±0.1 kcal/mol)

| conformer | shape | relative energy (kcal/mol) |
| --- | --- | --- |
| 1 | O1-C2-C3-C4 -131°; C2-C3-C4-O5 -48°; O14-C15-C16-N17 -33°; C16-N17-C18-N19 -71°; C2 on C3 equatorial; C4 on C3 axial; S8 on C7 axial; C12 on C13 equatorial; C16 on C15 equatorial | 0.00 |
| 2 | O1-C2-C3-C4 -134°; C2-C3-C4-O5 -47°; O14-C15-C16-N17 2°; C16-N17-C18-N19 -101°; C2 on C3 equatorial; C4 on C3 axial; S8 on C7 axial; C12 on C13 equatorial; C16 on C15 equatorial | 0.22 |
| 3 | O1-C2-C3-C4 -121°; C2-C3-C4-O5 -2°; O14-C15-C16-N17 14°; C16-N17-C18-N19 82° | 0.86 |
| 4 | O1-C2-C3-C4 -120°; C2-C3-C4-O5 1°; O14-C15-C16-N17 -36°; C16-N17-C18-N19 -68° | 1.19 |
| 5 | O1-C2-C3-C4 80°; C2-C3-C4-O5 112°; O14-C15-C16-N17 -136°; C16-N17-C18-N19 -36°; C2 on C3 axial; C4 on C3 equatorial; S8 on C7 axial; C12 on C13 equatorial; C16 on C15 equatorial | 1.68 |